Binding of pairs of molecules (computed, isolated molecules, best geometry found, against the relaxed molecules far apart, ±0.1 kcal/mol)

pair                             interaction energy (kcal/mol)  closest contact
C[C@@H](C#N)CCl with c1cc[nH]c1  -6.2                           H···C 2.56 Å
NCC#[N+][O-] with C=O            -7.0                           H···O 2.27 Å